Bonds broken and formed, computed (gas phase, 298.15 K, bond dissociation enthalpies in kJ/mol, from a machine-learned potential, ±2 kJ/mol):

N#Cc1cccc(O)c1 + hydrogen chloride (Cl) -> Oc1cccc(Cl)c1 + hydrogen cyanide (C#N)
Broken: C-C in N#Cc1cccc(O)c1 558.4, Cl-H in hydrogen chloride (Cl) 431.1
Formed: C-Cl in Oc1cccc(Cl)c1 404.8, C-H in hydrogen cyanide (C#N) 528.3
ΔH = 989.5 - 933.1 = 56.4 kJ/mol

O=Cc1cccc(O)c1 + hydrogen peroxide (OO) -> Oc1cccc(O)c1 + formic acid (O=CO)
Broken: C-C in O=Cc1cccc(O)c1 416.2, O-O in hydrogen peroxide (OO) 209.5
Formed: C-O in Oc1cccc(O)c1 467.1, C-O in formic acid (O=CO) 456.8
ΔH = 625.7 - 923.9 = -298.2 kJ/mol

Sc1cccc(Br)c1 + ammonia (N) -> NBr + thiophenol (Sc1ccccc1)
Broken: Br-C in Sc1cccc(Br)c1 342.2, N-H in ammonia (N) 448.6
Formed: Br-N in NBr 217.8, C-H in thiophenol (Sc1ccccc1) 471.0
ΔH = 790.8 - 688.8 = 102.0 kJ/mol

C#Cc1ccccc1C + chlorine (ClCl) -> hydrogen chloride (Cl) + C#Cc1ccccc1CCl
Broken: H-C in C#Cc1ccccc1C 374.3, Cl-Cl in chlorine (ClCl) 242.0
Formed: H-Cl in hydrogen chloride (Cl) 431.1, C-Cl in C#Cc1ccccc1CCl 296.0
ΔH = 616.3 - 727.1 = -110.8 kJ/mol